Car of single atoms of Be and O, Be22O4, computed:

Start (Å):
Be -5.68 0.08 0.03
Be -4.07 -0.03 -0.08
Be -2.32 0.02 -0.09
Be -0.57 0.02 -0.01
Be 0.99 -0.02 0.03
Be 2.71 -0.08 -0.02
Be 4.26 0.01 0.03
Be 5.66 0.25 0.08
Be 5.63 1.95 -0.04
Be 4.15 2.30 -0.01
Be 2.66 2.53 -0.12
Be 1.95 3.81 0.03
Be 0.73 4.54 0.08
Be -1.07 4.47 0.05
Be -2.42 4.18 -0.08
Be -3.15 2.57 0.04
Be -4.57 2.40 -0.07
Be -5.68 1.75 -0.02
O -1.87 -1.68 0.07
O -5.02 -1.77 -0.07
O -4.14 -3.26 -0.02
O -2.55 -3.08 -0.02
Be 5.00 -1.62 -0.07
Be 1.86 -1.60 -0.09
Be 2.60 -3.13 0.01
Be 4.07 -2.95 -0.05

Relaxed: Be22O4
Energy released: 6992 kJ/mol, ±2%

---

Spider of single atoms of O and Si, Si23O16:

Start (Å):
Si 1.81 -0.08 0.05
Si 1.13 1.38 -0.09
Si -0.48 1.66 -0.00
Si -1.45 0.67 0.01
Si -1.50 -0.72 -0.13
Si -0.39 -1.66 -0.02
Si 1.01 -1.26 -0.08
O 3.14 1.20 0.74
O 4.48 1.87 1.36
O 5.49 2.36 -0.00
O 6.40 2.73 -1.20
Si 1.26 3.16 0.82
Si 1.95 4.46 1.45
Si 2.12 5.50 -0.01
Si 2.59 6.66 -1.06
O -1.36 3.15 0.91
O -1.91 4.41 1.46
O -2.34 5.49 0.04
O -2.71 6.48 -1.16
Si -3.12 1.23 0.70
Si -4.45 1.95 1.46
Si -5.57 2.27 0.04
Si -6.57 2.60 -1.22
O -3.07 -1.32 0.80
O -4.60 -1.93 1.38
O -5.52 -2.28 0.13
O -6.49 -2.81 -1.28
Si -1.27 -3.19 0.81
Si -1.82 -4.46 1.39
Si -2.24 -5.61 0.08
Si -2.60 -6.54 -1.21
O 1.30 -3.19 0.88
O 1.81 -4.45 1.38
O 2.39 -5.54 0.06
O 2.73 -6.51 -1.21
Si 3.02 -1.29 0.81
Si 4.58 -1.80 1.30
Si 5.65 -2.22 0.16
Si 6.59 -2.76 -1.17

Relaxed: Si23O4 and 6 O2
Energy released: 183.2 eV, ±2%

Relaxed positions (Å):
Si (0.73, 0.89, -0.47); Si (0.74, 2.83, -1.81); Si (-1.29, 2.45, -0.71); Si (-3.13, 1.24, -1.40); Si (-2.63, -0.92, -0.50); Si (-1.19, -2.91, -1.55); Si (-0.28, -1.19, -0.21); O (5.40, 2.24, 0.76); O (6.04, 1.53, 1.50); O (7.69, 2.31, -1.30); O (8.56, 2.47, -2.12); Si (0.61, 3.96, 0.42); Si (1.82, 3.19, 2.27); Si (2.76, 5.05, 1.07); Si (2.44, 4.20, -1.05); O (-1.90, 3.78, 0.16); O (-0.84, 4.83, 0.34); O (-2.12, 5.43, -2.50); O (-2.18, 5.54, -3.69); Si (-3.81, 0.80, 0.98); Si (-3.28, 2.48, 2.44); Si (-5.58, 2.19, 1.87); Si (-5.07, 2.27, -0.38); O (-3.64, -0.86, 0.81); O (-5.34, -1.80, 3.28); O (-5.24, -2.86, 2.71); O (-2.75, -2.25, -1.45); Si (0.33, -4.37, -0.03); Si (-1.35, -4.76, 1.52); Si (-1.85, -5.24, -0.64); Si (-0.36, -4.88, -2.40); O (2.80, -4.97, 2.52); O (2.47, -5.96, 3.13); O (2.17, -7.31, -0.03); O (1.91, -7.56, -1.18); Si (1.60, 0.92, 1.67); Si (0.53, -1.25, 2.00); Si (2.89, -0.99, 2.30); Si (2.35, -0.91, 0.04)

---

Spiral of single atoms of S and Zn, Zn14S15:

Start (Å):
Zn (-0.61, 1.04, 0.06); Zn (-2.04, -0.07, -0.02); Zn (-1.59, -1.91, -0.04); S (0.26, -3.04, -0.04); S (2.20, -2.64, -0.07); S (3.74, -1.22, 0.07); S (3.98, 0.83, 0.02); Zn (3.48, 2.69, -0.04); S (2.00, 4.15, 0.03); S (0.17, 4.90, -0.06); S (-1.97, 4.72, 0.00); S (-3.69, 3.85, 0.07); S (-5.20, 2.43, -0.00); Zn (-5.73, 0.32, -0.06); Zn (-5.81, -1.60, 0.03); S (-5.22, -3.62, -0.00); Zn (-4.01, -5.15, 0.00); S (-2.22, -6.33, -0.06); S (-0.29, -6.76, -0.13); Zn (1.76, -6.92, -0.06); Zn (3.68, -6.26, 0.06); Zn (5.35, -5.17, 0.04); Zn (6.63, -3.47, 0.05); Zn (7.63, -1.55, -0.02); Zn (7.90, 0.35, 0.08); S (7.80, 2.24, 0.04); S (7.06, 4.23, 0.05); Zn (5.92, 6.01, -0.01); S (4.51, 7.44, -0.07)

Relaxed: Zn11S12 and Zn3S3
Energy released: 3493 kJ/mol, ±2%

Relaxed positions (Å):
Zn (2.41, 3.94, -0.36); Zn (-0.07, 1.87, -2.09); Zn (0.07, -0.57, -2.55); S (-0.37, -2.67, -3.35); S (1.50, -3.60, -3.41); S (2.73, -2.91, -1.92); S (3.83, -1.23, -2.55); Zn (2.25, 0.62, -2.22); S (3.54, 2.02, -0.91); S (0.19, 3.89, -1.07); S (-0.51, 3.20, 0.79); S (0.04, 1.22, 1.01); S (-1.93, 0.63, -2.25); Zn (-1.35, -0.34, -0.25); Zn (-2.35, -2.15, 1.03); S (-3.10, -3.30, 2.73); Zn (-1.14, -4.08, 3.02); S (0.92, -4.75, 2.90); S (0.38, -6.37, 1.62); Zn (0.00, -4.75, 0.17); Zn (-0.54, -2.72, -0.91); Zn (1.46, -1.32, -0.30); Zn (2.39, 0.81, 0.86); Zn (4.04, -0.81, -0.23); Zn (5.49, 0.40, 1.15); S (5.32, 1.93, 2.88); S (3.19, 1.53, 2.97); Zn (4.02, 3.60, 2.04); S (3.27, 5.36, 1.07)

Heated to 2200 K, 1.5 ps at each temperature: Zn14S15

---

Spring of single atoms of C and N, C15N10:

Start (Å):
C (2.20, -0.01, -0.02); N (1.65, 1.13, 0.34); C (0.50, 1.94, 0.51); C (-0.81, 1.79, 0.81); N (-1.70, 1.00, 1.26); C (-1.98, -0.18, 1.37); C (-1.42, -1.25, 1.56); N (-0.49, -1.93, 1.80); C (0.79, -1.80, 2.08); C (1.72, -0.85, 2.41); N (2.00, 0.37, 2.67); C (1.36, 1.54, 2.82); C (0.20, 1.98, 3.25); N (-1.03, 1.66, 3.52); C (-1.92, 0.74, 3.69); C (-1.89, -0.55, 3.96); C (-1.31, -1.70, 4.19); C (-0.01, -2.07, 4.48); N (1.15, -1.58, 4.83); N (1.90, -0.50, 5.08); N (1.89, 0.70, 5.41); N (1.16, 1.64, 5.68); C (-0.12, 1.93, 5.91); C (-1.28, 1.50, 6.16); N (-1.92, 0.50, 6.47)

Relaxed: C13N8 and C2N2
Energy released: 465 kcal/mol, ±2%

Heated to 2200 K, 1.5 ps at each temperature: C9N4, C4N2, C2N2 and N2

---

Spring of single atoms of H and O, H12O13:

Start (Å):
O (1.51, -0.03, 0.07); H (1.27, 1.00, 0.11); O (0.43, 1.69, 0.40); H (-0.60, 1.51, 0.67); O (-1.27, 0.81, 0.86); H (-1.65, -0.18, 1.06); O (-1.19, -1.13, 1.24); H (-0.27, -1.48, 1.52); O (0.62, -1.43, 1.72); H (1.43, -0.70, 1.97); O (1.59, 0.24, 2.17); H (1.18, 1.27, 2.40); O (0.13, 1.53, 2.50); H (-0.89, 1.32, 2.79); O (-1.58, 0.59, 2.96); H (-1.45, -0.45, 3.13); O (-0.84, -1.28, 3.43); H (-0.08, -1.70, 3.68); O (0.92, -1.29, 3.91); H (1.54, -0.39, 4.02); O (1.64, 0.63, 4.24); H (0.86, 1.34, 4.58); O (-0.06, 1.55, 4.72); H (-1.05, 1.19, 4.90); O (-1.55, 0.33, 5.14)

Relaxed: 4 H2O2, HO2 and 3 HO
Energy released: 2944 kJ/mol, ±2%

Relaxed positions (Å):
O (1.52, -0.25, 0.58); H (1.11, 1.59, 0.49); O (0.39, 2.25, 0.52); H (-1.11, 1.39, -0.20); O (-1.83, 0.74, -0.37); H (-1.56, -0.46, 0.96); O (-1.28, -0.90, 1.79); H (0.11, -1.88, 2.13); O (0.90, -2.24, 2.60); H (2.15, -1.64, 1.56); O (2.57, -0.93, 1.01); H (0.24, 2.95, 2.26); O (-0.05, 2.10, 1.90); H (-1.11, 0.53, 3.29); O (-1.67, 0.63, 4.09); H (-2.66, -0.88, 3.06); O (-2.51, -1.46, 2.30); H (0.34, -1.19, 4.12); O (1.14, -1.19, 3.56); H (1.76, 0.56, 3.29); O (1.99, 1.49, 3.50); H (1.15, 1.81, 5.17); O (0.60, 1.80, 5.99); H (-0.54, 0.38, 5.57); O (-1.02, -0.27, 5.02)

Heated to 2200 K, 1.5 ps at each temperature: 5 H2O2, HO2 and HO

---

Tree of single atoms of C and N, C9N2:

Start (Å):
C 0.04 -0.04 0.15
C 0.08 1.45 0.12
C -0.05 3.09 -0.06
C -0.19 4.75 0.07
C -0.03 6.35 -0.01
N -3.28 3.38 0.01
C -1.74 2.88 -0.00
C 1.61 2.77 0.04
C 3.37 3.26 0.05
C -2.32 6.15 -0.06
N 2.20 6.15 -0.04

Relaxed: C9N2
Energy released: 31.5 eV, ±2%